**Conformers of COC(=O)[C@@H]1CC[C@@H](C(F)(F)F)C[C@@H]1C, computed (isolated molecules, atoms numbered as in the SMILES, hydrogens last, from a machine-learned potential, ±0.1 kcal/mol)**

conformer	shape	ΔE (kcal/mol)
1	C1-O2-C3-O4 0°; O2-C3-C5-C6 -169°; C7-C8-C9-F10 62°; C3 on C5 equatorial; C9 on C8 equatorial; C15 on C14 axial	0.00
2	C1-O2-C3-O4 0°; O2-C3-C5-C6 15°; C7-C8-C9-F10 -178°; C3 on C5 equatorial; C9 on C8 equatorial; C15 on C14 axial	0.93
3	C1-O2-C3-O4 -1°; O2-C3-C5-C6 -102°; C7-C8-C9-F10 -57°; C3 on C5 axial; C9 on C8 axial; C15 on C14 equatorial	1.62
4	C1-O2-C3-O4 0°; O2-C3-C5-C6 68°; C7-C8-C9-F10 64°; C3 on C5 axial; C9 on C8 axial; C15 on C14 equatorial	3.29
5	C1-O2-C3-O4 2°; O2-C3-C5-C6 -139°; C7-C8-C9-F10 179°	4.50